Relaxed molecules: computed positions (nm); atoms in the order of the SMILES, hydrogens last

C=CC[C@H]1NC(=O)[C@H]1C=C

Angles: C1–C2–C3 124°, C2–C3–C4 111°, C3–C4–N5 114°, C3–C4–C8 118°, N5–C4–C8 87°, C4–N5–C6 96°, N5–C6–O7 133°, N5–C6–C8 91°, O7–C6–C8 135°, C4–C8–C6 85°, C4–C8–C9 119°, C6–C8–C9 117°, C8–C9–C10 124°

21
C=CC[C@H]1NC(=O)[C@H]1C=C
C -0.1595 0.2929 0.0139
C -0.1822 0.1639 0.0387
C -0.0747 0.0637 0.0673
C -0.0617 -0.0352 -0.0473
N -0.0068 0.0223 -0.1702
C 0.1070 -0.0533 -0.1717
O 0.2034 -0.0551 -0.2435
C 0.0611 -0.1320 -0.0466
C 0.1525 -0.1322 0.0706
C 0.1860 -0.2424 0.1377
H -0.2403 0.3610 -0.0084
H -0.0592 0.3334 0.0165
H -0.2840 0.1264 0.0354
H 0.0203 0.1150 0.0822
H -0.0975 0.0081 0.1586
H -0.1563 -0.0870 -0.0637
H -0.0368 0.0994 -0.2276
H 0.0328 -0.2338 -0.0732
H 0.1951 -0.0371 0.1005
H 0.1468 -0.3392 0.1095
H 0.2539 -0.2386 0.2215

O=C(O)/C=C/OP(=O)(O)O

Angles: O1–C2–O3 123°, O1–C2–C4 126°, O3–C2–C4 111°, C2–C4–C5 118°, C4–C5–O6 120°, C5–O6–P7 120°, O6–P7–O8 115°, O6–P7–O9 102°, O6–P7–O10 101°, O8–P7–O9 117°, O8–P7–O10 117°, O9–P7–O10 103°

15
O=C(O)/C=C/OP(=O)(O)O
O 0.0822 -0.1985 0.2284
C 0.1566 -0.1098 0.1950
O 0.2794 -0.0934 0.2484
C 0.1287 -0.0068 0.0938
C 0.0103 -0.0078 0.0332
O -0.0199 0.0877 -0.0599
P -0.1508 0.0723 -0.1493
O -0.2670 0.0178 -0.0812
O -0.0960 -0.0101 -0.2714
O -0.1643 0.2170 -0.2087
H 0.2901 -0.1645 0.3129
H 0.2040 0.0671 0.0712
H -0.0669 -0.0804 0.0555
H -0.1649 -0.0633 -0.3123
H -0.2215 0.2729 -0.1554

O=C(O)Cc1ccc(CF)s1

Angles: O1–C2–O3 123°, O1–C2–C4 127°, O3–C2–C4 110°, C2–C4–C5 114°, C4–C5–C6 127°, C4–C5–S11 122°, C6–C5–S11 111°, C5–C6–C7 113°, C6–C7–C8 113°, C7–C8–C9 127°, C7–C8–S11 111°, C9–C8–S11 122°, C8–C9–F10 111°, C5–S11–C8 92°

18
O=C(O)Cc1ccc(CF)s1
O 0.2709 -0.0620 0.0821
C 0.2803 0.0331 0.0096
O 0.3973 0.0957 -0.0151
C 0.1680 0.0998 -0.0666
C 0.0345 0.0378 -0.0433
C -0.0355 -0.0432 -0.1285
C -0.1596 -0.0858 -0.0743
C -0.1822 -0.0367 0.0513
C -0.3017 -0.0591 0.1365
F -0.3849 0.0526 0.1358
S -0.0512 0.0615 0.1035
H 0.4645 0.0484 0.0357
H 0.1690 0.2056 -0.0402
H 0.1931 0.0946 -0.1726
H 0.0010 -0.0710 -0.2262
H -0.2297 -0.1500 -0.1254
H -0.2751 -0.0782 0.2403
H -0.3591 -0.1430 0.0975

OCC/C=C/C=C/C=C/[C@H]1CO1

Angles: O1–C2–C3 112°, C2–C3–C4 112°, C3–C4–C5 124°, C4–C5–C6 124°, C5–C6–C7 124°, C6–C7–C8 124°, C7–C8–C9 124°, C8–C9–C10 123°, C9–C10–C11 121°, C9–C10–O12 116°, C11–C10–O12 59°, C10–C11–O12 60°, C10–O12–C11 62°

26
OCC/C=C/C=C/C=C/[C@H]1CO1
O -0.0271 -0.3851 0.4804
C 0.0057 -0.2676 0.4083
C 0.0414 -0.2964 0.2631
C 0.0767 -0.1717 0.1888
C 0.0062 -0.1223 0.0859
C 0.0407 -0.0006 0.0158
C -0.0297 0.0491 -0.0877
C 0.0062 0.1703 -0.1577
C -0.0617 0.2193 -0.2626
C -0.0219 0.3415 -0.3338
C -0.0527 0.3599 -0.4759
O -0.1290 0.4275 -0.3763
H 0.0507 -0.4410 0.4837
H -0.0828 -0.2044 0.4126
H 0.0874 -0.2135 0.4569
H 0.1262 -0.3657 0.2614
H -0.0426 -0.3468 0.2150
H 0.1644 -0.1171 0.2225
H -0.0819 -0.1758 0.0515
H 0.1292 0.0526 0.0496
H -0.1181 -0.0037 -0.1219
H 0.0941 0.2233 -0.1224
H -0.1504 0.1688 -0.2992
H 0.0636 0.3945 -0.2933
H -0.1055 0.2814 -0.5286
H 0.0109 0.4234 -0.5362

CCCC(=O)O/N=C/C(F)(F)F

Angles: C1–C2–C3 111°, C2–C3–C4 112°, C3–C4–O5 126°, C3–C4–O6 118°, O5–C4–O6 116°, C4–O6–N7 114°, O6–N7–C8 110°, N7–C8–C9 118°, C8–C9–F10 113°, C8–C9–F11 110°, C8–C9–F12 110°, F10–C9–F11 108°, F10–C9–F12 108°, F11–C9–F12 107°

20
CCCC(=O)O/N=C/C(F)(F)F
C 0.0074 0.0422 -0.3314
C 0.0747 -0.0552 -0.2358
C 0.0337 -0.0279 -0.0920
C 0.0999 -0.1232 0.0032
O 0.1752 -0.2111 -0.0255
O 0.0722 -0.1091 0.1388
N -0.0168 -0.0060 0.1672
C -0.0362 0.0005 0.2924
C -0.1298 0.1057 0.3441
F -0.1816 0.1807 0.2482
F -0.0655 0.1857 0.4297
F -0.2301 0.0482 0.4111
H 0.0370 0.0227 -0.4343
H 0.0342 0.1452 -0.3078
H -0.1012 0.0341 -0.3257
H 0.0487 -0.1577 -0.2617
H 0.1830 -0.0481 -0.2442
H 0.0587 0.0740 -0.0620
H -0.0744 -0.0358 -0.0791
H 0.0108 -0.0654 0.3645

OB(O)C1=CCC[C@H]1C(F)F

Angles: O1–B2–O3 115°, O1–B2–C4 124°, O3–B2–C4 121°, B2–C4–C5 125°, B2–C4–C8 127°, C5–C4–C8 109°, C4–C5–C6 114°, C5–C6–C7 102°, C6–C7–C8 105°, C4–C8–C7 103°, C4–C8–C9 111°, C7–C8–C9 110°, C8–C9–F10 111°, C8–C9–F11 111°, F10–C9–F11 106°

20
OB(O)C1=CCC[C@H]1C(F)F
O -0.2425 0.1324 -0.1239
B -0.1833 0.0105 -0.1276
O -0.2445 -0.0819 -0.2072
C -0.0544 -0.0261 -0.0451
C 0.0313 -0.1245 -0.0774
C 0.1438 -0.1410 0.0209
C 0.0939 -0.0600 0.1414
C -0.0052 0.0420 0.0823
C 0.0658 0.1716 0.0511
F 0.1126 0.2289 0.1649
F -0.0208 0.2625 -0.0040
H -0.1915 0.1969 -0.0746
H -0.2045 -0.1685 -0.2005
H 0.0234 -0.1854 -0.1667
H 0.2368 -0.1009 -0.0202
H 0.1629 -0.2454 0.0455
H 0.1736 -0.0126 0.1983
H 0.0394 -0.1255 0.2092
H -0.0858 0.0666 0.1517
H 0.1491 0.1602 -0.0182